# Reaction thermochemistry, calculated (isolated molecules, 298.15 K, ±0.4 to 1 kcal/mol)

reaction: ΔH (kcal/mol) | ΔG (kcal/mol)
C=Cc1ccc(C(=O)OC)nn1 + hydrogen chloride (Cl) ⇌ COC(=O)c1ccc(CCCl)nn1: -13.7 | -2.9
C=Cc1ccc(C(=O)OC)nn1 + bromine (BrBr) ⇌ COC(=O)c1ccc(C(Br)CBr)nn1: -25.8 | -14.1
C=Cc1ccc(C(=O)OC)nn1 + hydrogen bromide (Br) ⇌ COC(=O)c1ccc(C(C)Br)nn1: -16.3 | -5.4
C=Cc1ccc(C(=O)OC)nn1 + methane (C) ⇌ ethylene (C=C) + COC(=O)c1ccc(C)nn1: 6.0 | 4.4
C=Cc1ccc(C(=O)OC)nn1 + chlorine (ClCl) ⇌ C=Cc1ccc(C(=O)OCCl)nn1 + hydrogen chloride (Cl): -27.7 | -26.8
C=Cc1ccc(C(=O)OC)nn1 + chlorine (ClCl) ⇌ C=Cc1cc(Cl)c(C(=O)OC)nn1 + hydrogen chloride (Cl): -24.1 | -23.6
C=Cc1ccc(C(=O)OC)nn1 + water (O) ⇌ C=Cc1ccc(C(=O)O)nn1 + methanol (CO): 1.6 | 0.8
C=Cc1ccc(C(=O)OC)nn1 + hydrogen ([H][H]) ⇌ CCc1ccc(C(=O)OC)nn1: -29.1 | -20.7
CC(=O)OCOC(=O)C(O)Br ⇌ CC(=O)OCOC(=O)C(=O)Br + hydrogen ([H][H]): 21.9 | 12.7
CC(=O)OCOC(=O)C(O)Br + methane (C) ⇌ CC(=O)OCOC=O + CC(O)Br: 5.0 | 2.3
CC(=O)OCOC(=O)C(O)Br + water (O) ⇌ CC(=O)OCO + O=C(O)C(O)Br: -1.4 | -2.8
CC(=O)OCOC(=O)C(O)Br + chlorine (ClCl) ⇌ O=C(CCl)OCOC(=O)C(O)Br + hydrogen chloride (Cl): -21.7 | -20.5
CC(=O)OCOC(=O)C(O)Br + chlorine (ClCl) ⇌ CC(=O)OC(Cl)OC(=O)C(O)Br + hydrogen chloride (Cl): -27.0 | -26.1
CC(=O)OCOC(=O)C(O)Br + hydrogen chloride (Cl) ⇌ CC(=O)OCOC(=O)C(O)Cl + hydrogen bromide (Br): 2.0 | 1.8
CC(=O)OCOC(=O)C(O)Br + ammonia (N) ⇌ CC(=O)OCOC(=O)C(N)O + hydrogen bromide (Br): -0.3 | 0.0
CC(=O)OCOC(=O)C(O)Br + water (O) ⇌ acetic acid (CC(=O)O) + O=C(OCO)C(O)Br: -1.8 | -3.2
CS(=O)(=O)c1cc(Cl)ccn1 + chlorine (ClCl) ⇌ O=S(=O)(CCl)c1cc(Cl)ccn1 + hydrogen chloride (Cl): -23.1 | -22.3
CS(=O)(=O)c1cc(Cl)ccn1 + nitric acid (O[N+](=O)[O-]) ⇌ CS(=O)(=O)c1cc(Cl)c([N+](=O)[O-])cn1 + water (O): -19.8 | -18.5
CS(=O)(=O)c1cc(Cl)ccn1 + chlorine (ClCl) ⇌ CS(=O)(=O)c1nccc(Cl)c1Cl + hydrogen chloride (Cl): -22.4 | -21.7
CS(=O)(=O)c1cc(Cl)ccn1 + chlorine (ClCl) ⇌ CS(=O)(=O)c1cc(Cl)c(Cl)cn1 + hydrogen chloride (Cl): -26.1 | -25.5
CS(=O)(=O)c1cc(Cl)ccn1 + nitric acid (O[N+](=O)[O-]) ⇌ CS(=O)(=O)c1nccc(Cl)c1[N+](=O)[O-] + water (O): -15.2 | -13.7
OCCc1cn[nH]c1 + chlorine (ClCl) ⇌ OCCc1c[nH]nc1Cl + hydrogen chloride (Cl): -28.9 | -28.3
OCCc1cn[nH]c1 + methane (C) ⇌ ethanol (CCO) + Cc1cn[nH]c1: 3.6 | 0.8
OCCc1cn[nH]c1 ⇌ O=CCc1cn[nH]c1 + hydrogen ([H][H]): 18.2 | 9.0
OCCc1cn[nH]c1 + methane (C) ⇌ CCc1cn[nH]c1 + methanol (CO): 6.9 | 4.5
OCCc1cn[nH]c1 + nitric acid (O[N+](=O)[O-]) ⇌ O=[N+]([O-])c1[nH]ncc1CCO + water (O): -27.7 | -25.7
OCCc1cn[nH]c1 + chlorine (ClCl) ⇌ OCCc1cn[nH]c1Cl + hydrogen chloride (Cl): -27.1 | -26.5
OCCc1cn[nH]c1 + chlorine (ClCl) ⇌ OC(Cl)Cc1cn[nH]c1 + hydrogen chloride (Cl): -34.7 | -33.8
OCCc1cn[nH]c1 + chlorine (ClCl) ⇌ OCC(Cl)c1cn[nH]c1 + hydrogen chloride (Cl): -30.6 | -29.7
FC1C=CC=C1 + hydrogen chloride (Cl) ⇌ FC1C=CCC1Cl: -16.3 | -5.7
FC1C=CC=C1 + hydrogen bromide (Br) ⇌ FC1C=CCC1Br: -18.2 | -7.6
FC1C=CC=C1 + water (O) ⇌ OC1CC=CC1F: -12.0 | -0.9
FC1C=CC=C1 + hydrogen chloride (Cl) ⇌ FC1C=CC(Cl)C1: -16.9 | -6.4
FC1C=CC=C1 + hydrogen bromide (Br) ⇌ FC1C=CC(Br)C1: -19.3 | -8.7
FC1C=CC=C1 + water (O) ⇌ OC1C=CC(F)C1: -12.4 | -1.4
FC1C=CC=C1 + hydrogen ([H][H]) ⇌ FC1C=CCC1: -31.6 | -23.0
FC1C=CC=C1 + chlorine (ClCl) ⇌ FC1(Cl)C=CC=C1 + hydrogen chloride (Cl): -29.9 | -29.3
O=CCC(Cc1ccco1)c1cccs1 + chlorine (ClCl) ⇌ O=CCC(Cc1occc1Cl)c1cccs1 + hydrogen chloride (Cl): -27.4 | -26.3
O=CCC(Cc1ccco1)c1cccs1 + nitric acid (O[N+](=O)[O-]) ⇌ O=CCC(Cc1ccco1)c1ccc([N+](=O)[O-])s1 + water (O): -26.8 | -25.5
O=CCC(Cc1ccco1)c1cccs1 + nitric acid (O[N+](=O)[O-]) ⇌ O=CCC(Cc1cc([N+](=O)[O-])co1)c1cccs1 + water (O): -27.7 | -25.9
O=CCC(Cc1ccco1)c1cccs1 + hydrogen peroxide (OO) ⇌ O=C(O)CC(Cc1ccco1)c1cccs1 + water (O): -88.4 | -86.9
O=CCC(Cc1ccco1)c1cccs1 + water (O) ⇌ OC(O)CC(Cc1ccco1)c1cccs1: -7.9 | 3.2
O=CCC(Cc1ccco1)c1cccs1 + chlorine (ClCl) ⇌ O=CC(Cl)C(Cc1ccco1)c1cccs1 + hydrogen chloride (Cl): -27.8 | -27.5
O=CCC(Cc1ccco1)c1cccs1 + chlorine (ClCl) ⇌ O=CCC(Cc1ccc(Cl)o1)c1cccs1 + hydrogen chloride (Cl): -26.8 | -26.0
O=CCC(Cc1ccco1)c1cccs1 + methylamine (CN) ⇌ CN=CCC(Cc1ccco1)c1cccs1 + water (O): -4.0 | -2.7